Computed enthalpies of homolysis (isolated molecules, 298.15 K, ±2 kJ/mol):

COC(=O)CC(=O)N(C)C[N+](=O)[O-]

bond	radicals formed	enthalpy of homolysis (kJ/mol)
C-N	[CH2]N(C)C(=O)CC(=O)OC + O=[N+][O-]	233
C-C	[CH2]C(=O)OC + CN([C]=O)C[N+](=O)[O-]	346
C-C	CO[C]=O + [CH2]C(=O)N(C)C[N+](=O)[O-]	372
C-O	[CH3] + CN(C[N+](=O)[O-])C(=O)CC([O])=O	376
C-N	C[N]C(=O)CC(=O)OC + [CH2][N+](=O)[O-]	387
C-N	COC(=O)CC(=O)[N]C[N+](=O)[O-] + [CH3]	390
C-H	COC(=O)CC(=O)N(C)[CH][N+](=O)[O-] + [H]	395
C-N	COC(=O)C[C]=O + C[N]C[N+](=O)[O-]	400
C-H	[CH2]N(C[N+](=O)[O-])C(=O)CC(=O)OC + [H]	403
C-H	COC(=O)[CH]C(=O)N(C)C[N+](=O)[O-] + [H]	403
C-H	[CH2]OC(=O)CC(=O)N(C)C[N+](=O)[O-] + [H]	421
C-O	C[O] + CN(C[N+](=O)[O-])C(=O)C[C]=O	428

[C-]#[N+]Cc1ccc(N)cc1

bond	radicals formed	enthalpy of homolysis (kJ/mol)
C-H	[C-]#[N+][CH]c1ccc(N)cc1 + [H]	337
N-H	[C-]#[N+]Cc1ccc([NH])cc1 + [H]	385
C-C	[C-]#[N+][CH2] + Nc1cc[c]cc1	407
C-N	[C-]#[N+]Cc1cc[c]cc1 + [NH2]	439
C-H	[C-]#[N+]Cc1[c]cc(N)cc1 + [H]	472
C-H	[C-]#[N+]Cc1c[c]c(N)cc1 + [H]	474

C#CC(Cc1ccccc1)C(=O)NCC=C

bond	radicals formed	enthalpy of homolysis (kJ/mol)
C-C	C#C[CH]C(=O)NCC=C + [CH2]c1ccccc1	277
C-C	C#C[CH]Cc1ccccc1 + C=CCN[C]=O	332
C-H	C#CC(Cc1ccccc1)C(=O)N[CH]C=C + [H]	336
C-H	C#C[C](Cc1ccccc1)C(=O)NCC=C + [H]	356
C-N	C#CC(Cc1ccccc1)C([NH])=O + [CH2]C=C	360
C-H	C#CC([CH]c1ccccc1)C(=O)NCC=C + [H]	392
C-C	C#CC(Cc1ccccc1)C(=O)N[CH2] + [CH]=C	396
C-N	C#CC([C]=O)Cc1ccccc1 + C=CC[NH]	429
C-C	C#CC([CH2])C(=O)NCC=C + [c]1ccccc1	446
C-H	C#CC(Cc1ccccc1)C(=O)NC[C]=C + [H]	456
C-H	[CH]=CCNC(=O)C(C#C)Cc1ccccc1 + [H]	467
N-H	C#CC(Cc1ccccc1)C(=O)[N]CC=C + [H]	468
C-H	C#CC(Cc1c[c]ccc1)C(=O)NCC=C + [H]	471
C-H	C#CC(Cc1cc[c]cc1)C(=O)NCC=C + [H]	472
C-H	C#CC(Cc1[c]cccc1)C(=O)NCC=C + [H]	475
C-C	[C]#C + C=CCNC(=O)[CH]Cc1ccccc1	506
C-H	[C]#CC(Cc1ccccc1)C(=O)NCC=C + [H]	558

O=C=CBr

bond	radicals formed	enthalpy of homolysis (kJ/mol)
C-Br	[CH]=C=O + [Br]	276
C-H	O=C=[C]Br + [H]	423